**Tautomers (computed, isolated molecules, 298.15 K, ±1.5 kJ/mol)**

tautomer A: tautomer B; ΔH (A to B) (kJ/mol); ΔG (A to B) (kJ/mol)
- CCC(=O)OCF: CC=C(O)OCF; 106; 106
- CCC(=O)OCN: CC=C(O)OCN; 113; 114
- CCC(=O)OCO: CC=C(O)OCO; 116; 114
- CCC(=O)OCOC: CC=C(O)OCOC; 103; 104
- CCC(=O)OCS: CC=C(O)OCS; 116; 113
- CCC(=O)OCSC: CC=C(O)OCSC; 108; 107
- CCC(=O)OC[N+](=O)[O-]: CCC(=O)OC=[N+]([O-])O; 70; 67
- CCC(=O)OC[N+](=O)[O-]: CC=C(O)OC[N+](=O)[O-]; 107; 108
- CCC(=O)OC[N+](=O)[O-]: CC=C(O)OC=[N+]([O-])O; 165; 165
- CCCC(=O)OCCO: CCC=C(O)OCCO; 117; 112
- CCCC(=O)OCCl: CCC=C(O)OCCl; 107; 105
- CCCC(=O)OCN: CCC=C(O)OCN; 113; 113
- CCCC(=O)OCO: CCC=C(O)OCO; 116; 113
- CCCC(=O)OCS: CCC=C(O)OCS; 115; 111